Electron affinities of radicals, calculated (gas phase, 298.15 K, from a machine-learned potential, ±0.02 eV)

| radical | anion | electron affinity (eV) |
| --- | --- | --- |
| [N-]=[N+]=C[NH] | [N-]=[N+]=C[NH-] | 0.262 |
| CC=C[CH]C(=O)OC | CC=C[CH-]C(=O)OC | 1.555 |
| C=CC1C[C](C#N)CO1 | C=CC1C[C-](C#N)CO1 | 1.642 |
| CC(=O)C(O)C(=O)[CH]O | CC(=O)C(O)C(=O)[CH-]O | 2.117 |
| [CH2]C(=O)OC(C)N=[N+]=[N-] | [CH2-]C(=O)OC(C)N=[N+]=[N-] | 2.144 |
| O=C1[CH]C(S)CN1CO | O=C1[CH-]C(S)CN1CO | 2.234 |
| CC(=O)[C](O)C(=O)CO | CC(=O)[C-](O)C(=O)CO | 2.601 |
| [O]CN1CC(S)CC1=O | O=C1CC(S)CN1C[O-] | 2.641 |
| O=C1CC([S])CN1CO | O=C1CC([S-])CN1CO | 2.664 |
| [CH2]C(=O)C(O)C(=O)CO | [CH2-]C(=O)C(O)C(=O)CO | 2.821 |
| CC(=O)C([O])C(=O)CO | CC(=O)C([O-])C(=O)CO | 3.161 |